Deprotonation enthalpies (calculated, isolated molecules, 298.15 K, from a machine-learned potential, ±0.02 eV)

**C#Cn1nnc(S)n1**

ion formed: atom, deprotonation enthalpy (eV)
C#Cn1nnc([S-])n1: S, 14.157
[C-]#Cn1nnc(S)n1: C, 15.299

**CCc1nc(N(C)C)c(C(=O)Nc2cnc[nH]2)c(O)c1CC**

CCc1nc(N(C)C)c(C(=O)Nc2cnc[nH]2)c([O-])c1CC: O, 14.247
CCc1nc(N(C)C)c(C(=O)[N-]c2cnc[nH]2)c(O)c1CC: N, 14.466
CCc1nc(N(C)C)c(C(=O)Nc2cnc[n-]2)c(O)c1CC: N, 14.654

**NCCC(O)CCO**

NCCC([O-])CCO: O, 15.597
NCCC(O)CC[O-]: O, 15.701

**C=CC(SC=CC(F)F)C(=O)OC**

C=C[C-](SC=CC(F)F)C(=O)OC: C, 14.567

**NC(=O)c1c[nH]c2cc(F)ccc12**

NC(=O)c1c[n-]c2cc(F)ccc12: N, 14.493
[NH-]C(=O)c1c[nH]c2cc(F)ccc12: N, 15.328